# Calculated bond dissociation enthalpy by substituent (gas phase, 298.15 K, ±0.5 kcal/mol)

| substituent | molecule | product | bond dissociation enthalpy (kcal/mol) |
| --- | --- | --- | --- |
| bromo | Nc1cccc(C(=O)NCBr)c1 | Nc1[c]ccc(C(=O)NCBr)c1 + [H] | 113.5 |
| methylthio | CSCNC(=O)c1cccc(N)c1 | CSCNC(=O)c1cc[c]c(N)c1 + [H] | 113.4 |
| amino | NCNC(=O)c1cccc(N)c1 | NCNC(=O)c1cc[c]c(N)c1 + [H] | 113.4 |
| cyclopropyl | Nc1cccc(C(=O)NCC2CC2)c1 | Nc1[c]ccc(C(=O)NCC2CC2)c1 + [H] | 113.4 |
| tert-butyl | CC(C)(C)CNC(=O)c1cccc(N)c1 | CC(C)(C)CNC(=O)c1cc[c]c(N)c1 + [H] | 113.4 |
| hydroxymethyl | Nc1cccc(C(=O)NCCO)c1 | Nc1[c]ccc(C(=O)NCCO)c1 + [H] | 113.4 |
| ethyl | CCCNC(=O)c1cccc(N)c1 | CCCNC(=O)c1cc[c]c(N)c1 + [H] | 113.3 |
| hydroxy | Nc1cccc(C(=O)NCO)c1 | Nc1[c]ccc(C(=O)NCO)c1 + [H] | 113.4 |